Calculated proton affinities (isolated molecules, 298.15 K, machine-learned potential, ±2 kJ/mol)

C1CCC(CNc2nnno2)CC1

ion formed                atom  proton affinity (kJ/mol)
C1CCC(CNc2[nH+]nno2)CC1   N     870.1
C1CCC(CNc2n[nH+]no2)CC1   N     826.4
C1CCC(C[NH2+]c2nnno2)CC1  N     791.9

C1CCC(COC2CCCCC3CCCCC32)C1

ion formed                      atom  proton affinity (kJ/mol)
C1CCC(C[OH+]C2CCCCC3CCCCC32)C1  O     870.2

C1CCC(CSC2CCCS2)CC1

ion formed               atom  proton affinity (kJ/mol)
C1CCC(C[SH+]C2CCCS2)CC1  S     877.1
C1CCC(CSC2CCC[SH+]2)CC1  S     865.3

C1CCC(NCC2CCCSC2)CC1

ion formed                 atom  proton affinity (kJ/mol)
C1CCC([NH2+]CC2CCCSC2)CC1  N     997.1
C1CCC(NCC2CCC[SH+]C2)CC1   S     893.3

C1CCC(NCC2CCNCC2)CC1

ion formed                 atom  proton affinity (kJ/mol)
C1CCC([NH2+]CC2CCNCC2)CC1  N     987.1
C1CCC(NCC2CC[NH2+]CC2)CC1  N     968.6

C1CCC(OC2CC3OCCCC3CCCS2)CC1

ion formed                       atom  proton affinity (kJ/mol)
C1CCC([OH+]C2CC3OCCCC3CCCS2)CC1  O     883.2
C1CCC(OC2CC3OCCCC3CCC[SH+]2)CC1  S     880.4
C1CCC(OC2CC3[OH+]CCCC3CCCS2)CC1  O     856.8